Relaxed molecules, calculated positions (Å). Atoms in the order of the SMILES, hydrogens last

# O=C(/C=C\CO)C1CCC1

Positions:
O1 0.059 -0.091 1.483
C2 0.161 -0.219 0.272
C3 1.463 -0.342 -0.420
C4 2.619 -0.665 0.178
C5 2.807 -0.928 1.652
O6 2.642 0.232 2.440
C7 -1.045 -0.220 -0.622
C8 -1.267 1.079 -1.453
C9 -2.779 0.917 -1.188
C10 -2.436 -0.015 -0.004
H11 1.444 -0.194 -1.493
H12 3.497 -0.750 -0.453
H13 2.115 -1.714 1.968
H14 3.821 -1.279 1.829
H15 1.697 0.423 2.397
H16 -1.007 -1.086 -1.286
H17 -0.860 1.944 -0.930
H18 -0.920 1.085 -2.484
H19 -3.263 0.373 -1.996
H20 -3.347 1.818 -0.974
H21 -3.052 -0.897 0.147
H22 -2.350 0.528 0.935

Bonds of each atom but hydrogen, with their lengths:
O1: C2 1.222
C2: O1 1.222, C3 1.480, C7 1.501
C3: C2 1.480, C4 1.341, H11 1.083
C4: C3 1.341, C5 1.509, H12 1.085
C5: C4 1.509, O6 1.412, H13 1.094, H14 1.088
O6: C5 1.412, H15 0.965
C7: C2 1.501, C8 1.558, C10 1.536, H16 1.092
C8: C7 1.558, C9 1.544, H17 1.090, H18 1.088
C9: C8 1.544, C10 1.545, H19 1.088, H20 1.086
C10: C7 1.536, C9 1.545, H21 1.086, H22 1.088

Angles: O1–C2–C3 123°, O1–C2–C7 122°, C3–C2–C7 115°, C2–C3–C4 125°, C3–C4–C5 126°, C4–C5–O6 113°, C2–C7–C8 116°, C2–C7–C10 119°, C8–C7–C10 89°, C7–C8–C9 88°, C8–C9–C10 89°, C7–C10–C9 88°

# C=C/C=C(/Cl)C(=O)OC

Positions:
C1 -2.576 1.749 -1.448
C2 -1.661 0.976 -0.845
C3 -0.260 1.347 -0.865
C4 0.779 0.693 -0.309
Cl5 2.364 1.365 -0.486
C6 0.666 -0.578 0.456
O7 -0.377 -1.152 0.662
O8 1.846 -1.017 0.894
C9 1.778 -2.243 1.632
H10 -2.293 2.658 -1.961
H11 -3.622 1.485 -1.440
H12 -1.945 0.071 -0.333
H13 -0.020 2.264 -1.390
H14 1.144 -2.122 2.506
H15 2.799 -2.459 1.922
H16 1.378 -3.036 1.006

Bonds of each atom but hydrogen, with their lengths:
C1: C2 1.341, H10 1.081, H11 1.079
C2: C1 1.341, C3 1.449, H12 1.078
C3: C2 1.449, C4 1.348, H13 1.084
C4: C3 1.348, Cl5 1.731, C6 1.488
Cl5: C4 1.731
C6: C4 1.488, O7 1.208, O8 1.333
O7: C6 1.208
O8: C6 1.333, C9 1.433
C9: O8 1.433, H14 1.086, H15 1.083, H16 1.087

Angles: C1–C2–C3 120°, C2–C3–C4 128°, C3–C4–Cl5 118°, C3–C4–C6 125°, Cl5–C4–C6 117°, C4–C6–O7 124°, C4–C6–O8 113°, O7–C6–O8 123°, C6–O8–C9 114°